Bonds broken and formed (computed, isolated molecules, 298.15 K, bond dissociation enthalpies in kJ/mol, machine-learned potential, ±1.9 kJ/mol):

N#CCC(=N)N + BrBr -> NBr + N#CCC(=N)Br
Broken: N-C in N#CCC(=N)N 414, Br-Br in BrBr 192
Formed: N-Br in NBr 218, C-Br in N#CCC(=N)Br 280
ΔH = 606 - 498 = 108 kJ/mol